## Calculated bond lengths and angles (isolated molecules, atoms numbered as in the SMILES, hydrogens last)

### C[C@@H]1OC[C@@H](CC(O)O)[C@@H]2N[C@@H](Cl)[C@@H](O)[C@H]21

bond: length (Å)
- C1-C2: 1.508
- C2-O3: 1.429
- O3-C4: 1.415
- C4-C5: 1.535
- C5-C6: 1.527
- C6-C7: 1.524
- C7-O8: 1.420
- C7-O9: 1.393
- C5-C10: 1.512
- C10-N11: 1.474
- N11-C12: 1.447
- C12-Cl13: 1.805
- C12-C14: 1.556
- C14-O15: 1.407
- C14-C16: 1.519
- C16-C2: 1.514
- C16-C10: 1.523

angle: value (degrees)
- C1-C2-O3: 107.4
- C1-C2-C16: 113.9
- O3-C2-C16: 106.6
- C2-O3-C4: 113.2
- O3-C4-C5: 114.0
- C4-C5-C6: 108.5
- C4-C5-C10: 105.5
- C6-C5-C10: 115.8
- C5-C6-C7: 117.0
- C6-C7-O8: 107.3
- C6-C7-O9: 114.9
- O8-C7-O9: 111.4
- C5-C10-N11: 117.3
- C5-C10-C16: 110.9

### O=C(Nc1ccnnc1)[C@@H]1O[C@@H]2CCSC[C@H]21

bond: length (Å)
- O1=C2: 1.215
- C2-N3: 1.364
- N3-C4: 1.391
- C4:C5: 1.381
- C5:C6: 1.394
- C6:N7: 1.329
- N7:N8: 1.336
- N8:C9: 1.322
- C2-C10: 1.507
- C10-O11: 1.458
- O11-C12: 1.455
- C12-C13: 1.498
- C13-C14: 1.539
- C14-S15: 1.827
- S15-C16: 1.828
- C16-C17: 1.503
- C9:C4: 1.402
- C17-C10: 1.539
- C17-C12: 1.513

angle: value (degrees)
- O1-C2-N3: 125.9
- O1-C2-C10: 120.8
- N3-C2-C10: 113.3
- C2-N3-C4: 127.2
- N3-C4-C5: 125.4
- N3-C4-C9: 118.0
- C5-C4-C9: 116.6
- C4-C5-C6: 116.0
- C5-C6-N7: 125.2
- C6-N7-N8: 118.4
- N7-N8-C9: 119.6
- N8-C9-C4: 124.2
- C2-C10-O11: 114.3
- C2-C10-C17: 116.8

### O=C(Nc1ccnnc1)[C@@H]1O[C@H]2CCSC[C@@H]21

bond: length (Å)
- O1=C2: 1.215
- C2-N3: 1.364
- N3-C4: 1.391
- C4:C5: 1.381
- C5:C6: 1.394
- C6:N7: 1.329
- N7:N8: 1.336
- N8:C9: 1.322
- C2-C10: 1.517
- C10-O11: 1.457
- O11-C12: 1.459
- C12-C13: 1.497
- C13-C14: 1.540
- C14-S15: 1.827
- S15-C16: 1.829
- C16-C17: 1.503
- C9:C4: 1.402
- C17-C10: 1.539
- C17-C12: 1.513

angle: value (degrees)
- O1-C2-N3: 125.8
- O1-C2-C10: 120.7
- N3-C2-C10: 113.5
- C2-N3-C4: 127.4
- N3-C4-C5: 125.4
- N3-C4-C9: 118.0
- C5-C4-C9: 116.6
- C4-C5-C6: 116.0
- C5-C6-N7: 125.2
- C6-N7-N8: 118.4
- N7-N8-C9: 119.6
- N8-C9-C4: 124.2
- C2-C10-O11: 113.2
- C2-C10-C17: 115.1